Computed proton affinities of SCc1ccco1 (gas phase, 298.15 K, from a machine-learned potential, ±0.019 eV):

ion formed: atom, proton affinity (eV)
[SH2+]Cc1ccco1: S, 8.279